# Conformers of O=C(N[C@@H]1C[C@](/C=N\C2CCC2)(/C=N/O)C1)n1cncn1 (computed, gas phase, atoms numbered as in the SMILES, hydrogens last, machine-learned potential, ±0.4 kJ/mol)

conformer: shape | relative energy (kJ/mol)
1: O1-C2-N3-C4 -2°; C2-N3-C4-C5 -115°; C5-C6-C7-N8 165°; C7-N8-C9-C10 128°; C5-C6-C13-N14 -102° | 0.00
2: O1-C2-N3-C4 -5°; C2-N3-C4-C5 -98°; C5-C6-C7-N8 168°; C7-N8-C9-C10 -143°; C5-C6-C13-N14 -87°; hydrogen bond N3-H···N14 2.20 Å | 1.02
3: O1-C2-N3-C4 -1°; C2-N3-C4-C5 -118°; C5-C6-C7-N8 -63°; C7-N8-C9-C10 132°; C5-C6-C13-N14 -102° | 2.06
4: O1-C2-N3-C4 -3°; C2-N3-C4-C5 -102°; C5-C6-C7-N8 -63°; C7-N8-C9-C10 132°; C5-C6-C13-N14 -101° | 2.13
5: O1-C2-N3-C4 -1°; C2-N3-C4-C5 -107°; C5-C6-C7-N8 -174°; C7-N8-C9-C10 -173°; C5-C6-C13-N14 -100° | 3.43